Computed bonds broken and formed (isolated molecules, 298.15 K, bond dissociation enthalpies in kcal/mol, ±0.5 kcal/mol)

C=CC=NCC(=O)O + [H][H] (hydrogen) -> O (water) + C=CC=NCC=O
Broken: O-C in C=CC=NCC(=O)O 110.0, H-H in [H][H] (hydrogen) 104.1
Formed: O-H in O (water) 118.6, C-H in C=CC=NCC=O 90.0
ΔH = 214.1 - 208.6 = 5.5 kcal/mol